## Calculated geometry and vibrations (gas phase, Å, at the energy minimum)

### O=S(=O)(N[C@@]12CC[C@@H]1[C@H]1[C@@H](C2)[C@@H]1OC(F)(F)F)c1ccccc1, C15H16F3NO3S

39
O=S(=O)(N[C@@]12CC[C@@H]1[C@H]1[C@@H](C2)[C@@H]1OC(F)(F)F)c1ccccc1 C15H16F3NO3S
O -1.6945 -2.9323 2.0176
S -1.0098 -2.3586 0.9019
O 0.2151 -2.9108 0.4139
N -0.7946 -0.7784 1.2972
C 0.3722 -0.0451 0.8149
C 0.3172 0.1686 -0.7215
C -0.1424 1.6285 -0.4992
C 0.1855 1.4929 1.0078
C 1.5196 2.0122 1.4872
C 2.4462 0.8368 1.7630
C 1.7132 -0.4537 1.4545
C 2.7259 1.7598 0.6333
O 3.8465 2.6006 0.8503
C 3.8499 3.7273 0.1223
F 4.9700 4.3776 0.3760
F 3.7908 3.4847 -1.1924
F 2.8231 4.5351 0.4057
C -2.1319 -2.3031 -0.4578
C -3.3763 -1.7010 -0.2903
C -4.2648 -1.6809 -1.3551
C -3.9114 -2.2644 -2.5706
C -2.6701 -2.8694 -2.7231
C -1.7688 -2.8905 -1.6623
H -0.9778 -0.6696 2.2871
H 1.2962 0.0705 -1.1852
H -0.3767 -0.4732 -1.2563
H 0.4047 2.4032 -1.0321
H -1.2068 1.7560 -0.6813
H -0.6087 1.7835 1.6942
H 1.5570 2.8943 2.1077
H 3.1396 0.8728 2.5900
H 1.5209 -0.9868 2.3862
H 2.2726 -1.1285 0.8079
H 2.6392 1.4293 -0.3915
H -3.6367 -1.2559 0.6593
H -5.2316 -1.2127 -1.2396
H -4.6070 -2.2462 -3.3973
H -2.3994 -3.3234 -3.6653
H -0.7958 -3.3495 -1.7572

Harmonic vibrations (cm^-1): 17, 23, 29, 38, 48, 73, 99, 106, 164, 165, 177, 217, 227, 270, 294, 306, 309, 323, 375, 399, 404, 431, 438, 453, 480, 510, 516, 581, 601, 620, 622, 642, 649, 674, 684, 699, 704, 727, 747, 768, 822, 856, 860, 864, 888, 897, 910, 947, 948, 964, 974, 995, 1009, 1014, 1016, 1025, 1046, 1057, 1075, 1089, 1099, 1105, 1116, 1120, 1146, 1162, 1176, 1182, 1192, 1193, 1198, 1204, 1216, 1240, 1264, 1268, 1276, 1283, 1306, 1324, 1326, 1334, 1338, 1347, 1364, 1377, 1430, 1467, 1481, 1484, 1489, 1502, 1518, 1633, 1638, 3059, 3074, 3083, 3088, 3110, 3130, 3149, 3187, 3191, 3195, 3196, 3204, 3206, 3212, 3217, 3546
Zero-point energy: 787 kJ/mol
Entropy at 298.15 K (vibrations below 60 cm^-1 counted as 60): 608.7 J/(mol K)
Rotational constants (GHz): 0.579, 0.109, 0.101

### C[C@@H]1C[C@H](F)SC[C@@]1(CSc1cnccn1)OC(F)(F)F, C12H14F4N2OS2

35
C[C@@H]1C[C@H](F)SC[C@@]1(CSc1cnccn1)OC(F)(F)F C12H14F4N2OS2
C 1.6633 -0.6951 0.1245
C 0.4888 -0.8361 1.0905
C 0.6399 -2.0423 2.0262
C 0.4835 -3.4112 1.3950
F 1.5606 -3.6576 0.5434
S -1.0690 -3.6351 0.5335
C -1.0523 -2.1198 -0.4423
C -0.8749 -0.8418 0.3818
C -1.0753 0.3425 -0.5638
S -0.8294 1.9600 0.2059
C 0.3103 2.7181 -0.9031
C 0.7041 4.0348 -0.5995
N 1.5503 4.7054 -1.3617
C 2.0157 4.0647 -2.4449
C 1.6278 2.7728 -2.7437
N 0.7695 2.0888 -1.9738
O -1.8018 -0.7943 1.5054
C -3.1169 -0.6199 1.3521
F -3.4422 0.6472 1.0564
F -3.7050 -0.9237 2.4971
F -3.6595 -1.3781 0.3913
H 1.6152 0.2396 -0.4305
H 2.5916 -0.6962 0.6944
H 1.7244 -1.5186 -0.5835
H 0.4814 0.0488 1.7295
H -0.0959 -1.9759 2.8267
H 1.6310 -2.0017 2.4821
H 0.5039 -4.1870 2.1598
H -0.2407 -2.1680 -1.1666
H -1.9878 -2.1104 -0.9951
H -0.3631 0.2772 -1.3847
H -2.0778 0.3140 -0.9865
H 0.3152 4.5348 0.2787
H 2.7087 4.6023 -3.0760
H 2.0063 2.2620 -3.6185

Harmonic vibrations (cm^-1): 25, 31, 42, 53, 68, 80, 116, 118, 158, 170, 172, 186, 218, 233, 256, 325, 332, 346, 357, 377, 397, 412, 422, 451, 456, 465, 481, 520, 569, 596, 627, 634, 657, 698, 729, 751, 762, 772, 784, 814, 828, 849, 851, 889, 942, 948, 949, 971, 983, 1015, 1024, 1052, 1058, 1066, 1101, 1121, 1146, 1150, 1179, 1186, 1191, 1211, 1219, 1244, 1259, 1271, 1289, 1310, 1312, 1326, 1335, 1344, 1370, 1386, 1405, 1416, 1429, 1471, 1475, 1489, 1494, 1513, 1519, 1563, 1610, 3050, 3055, 3062, 3074, 3083, 3086, 3111, 3125, 3130, 3142, 3145, 3173, 3185, 3205
Zero-point energy: 682 kJ/mol
Entropy at 298.15 K (vibrations below 60 cm^-1 counted as 60): 603.5 J/(mol K)
Rotational constants (GHz): 0.403, 0.175, 0.137

### C[C@@H]1C[C@H](F)SC[C@]1(CSc1cnccn1)OC(F)(F)F, C12H14F4N2OS2

35
C[C@@H]1C[C@H](F)SC[C@]1(CSc1cnccn1)OC(F)(F)F C12H14F4N2OS2
C -1.7310 2.4143 -0.7843
C -0.5508 1.8432 -0.0042
C 0.4389 2.9659 0.3153
C 1.5598 2.5311 1.2248
F 2.3771 3.6080 1.4975
S 2.6003 1.2618 0.4631
C 1.2565 0.1041 0.1558
C 0.1237 0.6495 -0.7134
C -0.9497 -0.4245 -0.9720
S -0.4033 -2.1174 -1.2841
C -0.4980 -2.8195 0.3272
C -0.1271 -4.1711 0.4546
N -0.1702 -4.8030 1.6148
C -0.5886 -4.0869 2.6694
C -0.9520 -2.7597 2.5450
N -0.9068 -2.1122 1.3715
O 0.6105 1.2363 -1.9480
C 1.1748 0.5213 -2.9244
F 2.1920 -0.2435 -2.5237
F 0.3037 -0.2963 -3.5411
F 1.6296 1.3700 -3.8313
H -1.4080 2.7771 -1.7587
H -2.1575 3.2524 -0.2352
H -2.5224 1.6826 -0.9323
H -0.9225 1.4349 0.9419
H 0.8680 3.3655 -0.6036
H -0.1035 3.7715 0.8154
H 1.1791 2.1599 2.1794
H 1.7124 -0.7714 -0.2981
H 0.8095 -0.2128 1.0998
H -1.5422 -0.1426 -1.8373
H -1.5980 -0.4766 -0.0993
H 0.2077 -4.7315 -0.4094
H -0.6260 -4.5913 3.6242
H -1.2860 -2.1891 3.4007

Harmonic vibrations (cm^-1): 30, 33, 48, 54, 62, 95, 108, 133, 150, 172, 180, 194, 217, 227, 241, 281, 308, 323, 364, 376, 402, 412, 424, 446, 460, 484, 485, 510, 528, 567, 587, 627, 633, 698, 712, 757, 762, 772, 781, 812, 830, 849, 868, 926, 931, 948, 958, 983, 1023, 1031, 1048, 1067, 1081, 1092, 1104, 1119, 1151, 1161, 1175, 1180, 1190, 1207, 1217, 1238, 1258, 1283, 1299, 1303, 1311, 1314, 1324, 1343, 1368, 1385, 1403, 1417, 1418, 1440, 1479, 1486, 1494, 1510, 1515, 1561, 1610, 3020, 3041, 3043, 3050, 3060, 3084, 3108, 3123, 3134, 3141, 3154, 3174, 3185, 3206
Zero-point energy: 681 kJ/mol
Entropy at 298.15 K (vibrations below 60 cm^-1 counted as 60): 604.9 J/(mol K)
Rotational constants (GHz): 0.352, 0.196, 0.157

### NC[C@@H](C=O)NC(=O)c1ccccc1, C10H12N2O2

26
NC[C@@H](C=O)NC(=O)c1ccccc1 C10H12N2O2
N 3.1166 -0.6138 -1.3146
C 3.1030 0.1771 -0.0882
C 1.9883 1.2118 -0.1860
C 2.2011 2.0614 -1.4158
O 1.3338 2.3009 -2.2193
N 0.6801 0.6139 -0.2733
C 0.0592 0.1612 0.8506
O 0.6300 0.1265 1.9297
C -1.3505 -0.3108 0.6863
C -2.1011 -0.4977 1.8460
C -3.4161 -0.9335 1.7643
C -3.9882 -1.1948 0.5229
C -3.2403 -1.0212 -0.6361
C -1.9247 -0.5798 -0.5562
H 2.2724 -1.1692 -1.3684
H 3.8922 -1.2612 -1.3121
H 2.9583 -0.3964 0.8292
H 4.0541 0.7064 -0.0079
H 2.0463 1.8630 0.6939
H 3.2187 2.4662 -1.5320
H 0.1330 0.9023 -1.0694
H -1.6321 -0.2972 2.7982
H -3.9946 -1.0716 2.6664
H -5.0112 -1.5372 0.4595
H -3.6776 -1.2332 -1.6012
H -1.3505 -0.4730 -1.4664

Harmonic vibrations (cm^-1): 30, 48, 73, 90, 110, 156, 174, 225, 239, 255, 275, 335, 396, 409, 439, 494, 582, 607, 626, 674, 700, 702, 720, 815, 846, 863, 867, 902, 931, 949, 956, 997, 1014, 1018, 1048, 1081, 1099, 1102, 1136, 1174, 1175, 1200, 1226, 1250, 1301, 1330, 1353, 1355, 1379, 1410, 1423, 1481, 1517, 1520, 1547, 1630, 1653, 1655, 1727, 1782, 2975, 3017, 3040, 3084, 3182, 3189, 3199, 3208, 3215, 3510, 3595, 3596
Zero-point energy: 556 kJ/mol
Entropy at 298.15 K (vibrations below 60 cm^-1 counted as 60): 480.8 J/(mol K)
Rotational constants (GHz): 1.416, 0.362, 0.330

### CSC1C=CCC=C1, C7H10S

18
CSC1C=CCC=C1 C7H10S
C 0.2804 1.5039 1.6885
S 1.6299 0.3156 1.7339
C 1.1629 -0.7449 0.3093
C 1.1861 0.0467 -0.9569
C 0.0907 0.3091 -1.6715
C -1.2684 -0.2067 -1.3145
C -1.2481 -1.1465 -0.1497
C -0.1515 -1.4069 0.5637
H 0.4559 2.2015 2.5039
H 0.2753 2.0462 0.7454
H -0.6763 1.0079 1.8381
H 1.9664 -1.4848 0.3091
H 2.1445 0.4494 -1.2582
H 0.1726 0.9149 -2.5655
H -1.9388 0.6332 -1.1008
H -1.7101 -0.7067 -2.1817
H -2.1778 -1.6390 0.1071
H -0.1936 -2.0930 1.3998

Harmonic vibrations (cm^-1): 67, 88, 157, 211, 231, 304, 431, 433, 574, 576, 622, 736, 736, 810, 877, 916, 961, 974, 980, 986, 994, 1001, 1008, 1092, 1176, 1213, 1223, 1226, 1349, 1351, 1382, 1414, 1441, 1469, 1473, 1494, 1682, 1726, 3005, 3032, 3043, 3047, 3132, 3146, 3161, 3161, 3183, 3185
Zero-point energy: 398 kJ/mol
Entropy at 298.15 K (vibrations below 60 cm^-1 counted as 60): 376.5 J/(mol K)
Rotational constants (GHz): 2.946, 1.338, 1.272

### CO/C(CS)=N/CCCO, C6H13NO2S

23
CO/C(CS)=N/CCCO C6H13NO2S
C 0.4025 -2.1563 1.6442
O 1.1248 -0.9513 1.8963
C 0.9659 0.0267 0.9851
C 1.7102 1.2539 1.4138
S 0.6570 2.3303 2.4326
N 0.2418 -0.1387 -0.0406
C 0.0551 0.9663 -0.9768
C -0.6250 0.4797 -2.2479
C -1.9573 -0.2073 -1.9886
O -1.8031 -1.4901 -1.4102
H -0.6683 -1.9619 1.6269
H 0.7020 -2.5882 0.6916
H 0.6559 -2.8214 2.4619
H 2.6021 0.9754 1.9669
H 1.9943 1.8570 0.5562
H 0.4547 1.4334 3.4040
H -0.5689 1.7294 -0.5009
H 1.0088 1.4373 -1.2328
H -0.7866 1.3409 -2.9003
H 0.0295 -0.2166 -2.7754
H -2.4913 -0.3514 -2.9266
H -2.5789 0.4331 -1.3499
H -1.1254 -1.3803 -0.7293

Harmonic vibrations (cm^-1): 20, 38, 69, 110, 118, 199, 212, 220, 243, 276, 312, 327, 382, 461, 513, 579, 623, 670, 744, 804, 829, 874, 901, 954, 981, 1019, 1080, 1108, 1121, 1129, 1183, 1194, 1225, 1228, 1251, 1275, 1307, 1340, 1384, 1398, 1407, 1471, 1473, 1482, 1486, 1491, 1496, 1517, 1523, 1732, 2707, 2981, 3002, 3036, 3048, 3052, 3089, 3090, 3098, 3131, 3160, 3172, 3687
Zero-point energy: 509 kJ/mol
Entropy at 298.15 K (vibrations below 60 cm^-1 counted as 60): 456.9 J/(mol K)
Rotational constants (GHz): 1.486, 0.661, 0.517